**Electron affinities of radicals, computed (isolated molecules, 298.15 K, machine-learned potential, ±1.9 kJ/mol)**

{"radical": "O=C[C](O)C(O)CF", "anion": "O=C[C-](O)C(O)CF", "electron_affinity_kj_per_mol": 194.0}
{"radical": "[O]CC(O)CBr", "anion": "[O-]CC(O)CBr", "electron_affinity_kj_per_mol": 263.1}
{"radical": "NCCC(O)C([O])CF", "anion": "NCCC(O)C([O-])CF", "electron_affinity_kj_per_mol": 275.6}
{"radical": "[O]C(CO)CBr", "anion": "[O-]C(CO)CBr", "electron_affinity_kj_per_mol": 276.1}
{"radical": "NCCC([O])C(O)CF", "anion": "NCCC([O-])C(O)CF", "electron_affinity_kj_per_mol": 276.5}
{"radical": "[O]CC(O)C[N+](=O)[O-]", "anion": "O=[N+]([O-])CC(O)C[O-]", "electron_affinity_kj_per_mol": 284.9}
{"radical": "[O]C(C=O)C(O)CF", "anion": "O=CC([O-])C(O)CF", "electron_affinity_kj_per_mol": 299.2}
{"radical": "[O]C(CO)C[N+](=O)[O-]", "anion": "O=[N+]([O-])CC([O-])CO", "electron_affinity_kj_per_mol": 309.8}
{"radical": "[O]C(CF)C(O)C=O", "anion": "O=CC(O)C([O-])CF", "electron_affinity_kj_per_mol": 315.8}